A relaxed molecule: calculated positions (pm); atoms in the order of the SMILES, hydrogens last

## COC(=O)[C@H]1C=C[C@H](C(N)=O)C=C1

atom x y z
C1 -103.5 -2.3 -415.8
O2 -99.7 41.6 -279.5
C3 12.5 8.4 -213.9
O4 104.3 -50.7 -264.1
C5 7.0 56.9 -69.7
C6 -110.5 -3.4 2.0
C7 -100.0 -68.8 117.6
C8 29.5 -88.2 191.1
C9 12.3 -28.0 331.0
N10 65.5 95.4 348.8
O11 -47.8 -87.6 418.2
C12 146.9 -34.7 115.2
C13 137.2 30.0 -1.0
H14 -22.4 42.9 -472.3
H15 -94.4 -110.5 -420.7
H16 -199.7 29.8 -454.1
H17 -9.4 165.0 -77.1
H18 -207.3 8.3 -45.0
H19 -188.3 -109.2 165.3
H20 43.5 -194.9 210.1
H21 46.6 142.9 435.1
H22 106.0 145.6 272.1
H23 244.9 -51.5 158.3
H24 226.8 63.1 -51.7

Double bonds: C3=O4, C6=C7, C9=O11, C12=C13

Angles: C1–O2–C3 114°, O2–C3–O4 124°, O2–C3–C5 111°, O4–C3–C5 125°, C3–C5–C6 111°, C3–C5–C13 110°, C6–C5–C13 113°, C5–C6–C7 123°, C6–C7–C8 124°, C7–C8–C9 107°, C7–C8–C12 112°, C9–C8–C12 114°, C8–C9–N10 116°, C8–C9–O11 121°, N10–C9–O11 123°, C8–C12–C13 124°, C5–C13–C12 123°

C8 [C@H]: H20, C9, C12 anticlockwise seen from C7